Calculated bond strengths (isolated molecules, 298.15 K, some bonds left out, from a machine-learned potential, ±0.02 eV)

C#Cc1cccnc1C(C)C:

bond: radicals formed | bond dissociation enthalpy (eV)
C-H: C#Cc1cccnc1[C](C)C + hydrogen atom, [H] | 3.861
C-C: C#Cc1[c]nccc1 + isopropyl radical, C[CH]C | 4.291
C-H: C#Cc1cccnc1C([CH2])C + hydrogen atom, [H] | 4.432
C-H: C#Cc1cc[c]nc1C(C)C + hydrogen atom, [H] | 4.643
C-H: C#Cc1[c]ccnc1C(C)C + hydrogen atom, [H] | 4.902
C-H: C#Cc1c[c]cnc1C(C)C + hydrogen atom, [H] | 4.923
C-H: [C]#Cc1cccnc1C(C)C + hydrogen atom, [H] | 5.669
C-C: [C]#C + CC(C)c1[c]cccn1 | 6.048

CC(C)COC(=O)CBr:

C-Br: [CH2]C(=O)OCC(C)C + bromine atom, [Br] | 2.756
C-C: methyl radical, [CH3] + C[CH]COC(=O)CBr | 3.867
C-C: isopropyl radical, C[CH]C + [CH2]OC(=O)CBr | 3.875
C-C: CC(C)CO[C]=O + [CH2]Br | 3.876
C-O: [CH2]C(C)C + [O]C(=O)CBr | 3.963
C-H: CC(C)COC(=O)[CH]Br + hydrogen atom, [H] | 4.059
C-H: C[C](C)COC(=O)CBr + hydrogen atom, [H] | 4.203
C-O: CC(C)C[O] + O=[C]CBr | 4.264
C-H: CC(C)[CH]OC(=O)CBr + hydrogen atom, [H] | 4.290
C-H: [CH2]C(C)COC(=O)CBr + hydrogen atom, [H] | 4.420

COC(C=O)C=COC(F)(F)F:

C-C: CO[CH]C=COC(F)(F)F + formyl radical, [CH]=O | 2.734
C-O: methoxy radical, C[O] + O=C[CH]C=COC(F)(F)F | 2.753
C-H: CO[C](C=O)C=COC(F)(F)F + hydrogen atom, [H] | 3.145
C-O: COC(C=O)C=C[O] + F[C](F)F | 3.395
C-O: methyl radical, [CH3] + [O]C(C=O)C=COC(F)(F)F | 3.651
C-C: CO[CH]C=O + [CH]=COC(F)(F)F | 3.788
C-H: COC([C]=O)C=COC(F)(F)F + hydrogen atom, [H] | 3.853
C-H: [CH2]OC(C=O)C=COC(F)(F)F + hydrogen atom, [H] | 4.201
C-O: [CH]=CC(C=O)OC + [O]C(F)(F)F | 4.768
C-H: COC(C=O)C=[C]OC(F)(F)F + hydrogen atom, [H] | 4.887
C-H: COC([C]=COC(F)(F)F)C=O + hydrogen atom, [H] | 4.941
C-F: COC(C=O)C=CO[C](F)F + fluorine atom, [F] | 5.547

COCc1cccc(CC2CC2)c1:

C-O: methoxy radical, C[O] + [CH2]c1cccc(CC2CC2)c1 | 3.165
C-H: CO[CH]c1cccc(CC2CC2)c1 + hydrogen atom, [H] | 3.621
C-O: methyl radical, [CH3] + [O]Cc1cccc(CC2CC2)c1 | 3.630
C-H: COCc1cccc([CH]C2CC2)c1 + hydrogen atom, [H] | 3.728
C-C: [CH2]c1cccc(COC)c1 + [CH]1CC1 | 3.745
C-H: [CH2]OCc1cccc(CC2CC2)c1 + hydrogen atom, [H] | 4.184
C-C: [CH2]OC + [c]1cccc(CC2CC2)c1 | 4.293
C-C: COCc1c[c]ccc1 + [CH2]C1CC1 | 4.335
C-H: COCc1cccc(C[C]2CC2)c1 + hydrogen atom, [H] | 4.622
C-H: COCc1cccc(CC2[CH]C2)c1 + hydrogen atom, [H] | 4.712
C-H: COCc1c[c]cc(CC2CC2)c1 + hydrogen atom, [H] | 4.874
C-H: COCc1[c]c(CC2CC2)ccc1 + hydrogen atom, [H] | 4.885
C-H: COCc1cc[c]c(CC2CC2)c1 + hydrogen atom, [H] | 4.887
C-H: COCc1[c]ccc(CC2CC2)c1 + hydrogen atom, [H] | 4.894

COCC(C)(O)OC:

C-O: COCC(C)([O])O + methyl radical, [CH3] | 3.571
C-O: methyl radical, [CH3] + COC(C)(O)C[O] | 3.617
C-C: [CH2]OC + CO[C](C)O | 3.679
C-O: methoxy radical, C[O] + [CH2]C(C)(O)OC | 3.788
C-C: COC[C](O)OC + methyl radical, [CH3] | 3.817
C-O: COC[C](C)O + methoxy radical, C[O] | 3.822
C-H: [CH2]OC(C)(O)COC + hydrogen atom, [H] | 4.167
C-H: CO[CH]C(C)(O)OC + hydrogen atom, [H] | 4.200
C-H: [CH2]OCC(C)(O)OC + hydrogen atom, [H] | 4.206
C-O: COC[C](C)OC + hydroxyl radical, [OH] | 4.358
C-H: [CH2]C(O)(COC)OC + hydrogen atom, [H] | 4.459
O-H: COCC(C)([O])OC + hydrogen atom, [H] | 4.547

COOC(C)C:

O-O: methoxy radical, C[O] + CC(C)[O] | 1.723
C-O: methyl radical, [CH3] + CC(C)O[O] | 2.863
C-O: CO[O] + isopropyl radical, C[CH]C | 3.043
C-H: [CH2]C(C)OOC + hydrogen atom, [H] | 4.463

NCc1nc(Cc2ccccc2)co1:

C-N: amino radical, [NH2] + [CH2]c1nc(Cc2ccccc2)co1 | 3.146
C-H: N[CH]c1nc(Cc2ccccc2)co1 + hydrogen atom, [H] | 3.435
C-H: NCc1nc([CH]c2ccccc2)co1 + hydrogen atom, [H] | 3.504
C-C: [CH2]c1coc(CN)n1 + phenyl radical, [c]1ccccc1 | 3.949
C-C: NCc1n[c]co1 + benzyl radical, [CH2]c1ccccc1 | 4.264
N-H: [NH]Cc1nc(Cc2ccccc2)co1 + hydrogen atom, [H] | 4.374
C-C: [CH2]N + [c]1nc(Cc2ccccc2)co1 | 4.507
C-H: NCc1nc(Cc2[c]cccc2)co1 + hydrogen atom, [H] | 4.877
C-H: NCc1nc(Cc2c[c]ccc2)co1 + hydrogen atom, [H] | 4.877
C-H: NCc1nc(Cc2cc[c]cc2)co1 + hydrogen atom, [H] | 4.893
C-H: NCc1nc(Cc2ccccc2)[c]o1 + hydrogen atom, [H] | 5.252

C[Si](C)(C)NC(=O)c1ncc(Cl)o1:

C-Si: methyl radical, [CH3] + C[Si](C)NC(=O)c1ncc(Cl)o1 | 4.102
C-Cl: C[Si](C)(C)NC(=O)c1nc[c]o1 + chlorine atom, [Cl] | 4.396
C-H: [CH2][Si](C)(C)NC(=O)c1ncc(Cl)o1 + hydrogen atom, [H] | 4.409
C-C: C[Si](C)(C)N[C]=O + Clc1cn[c]o1 | 4.691
C-N: C[Si](C)(C)[NH] + O=[C]c1ncc(Cl)o1 | 4.857
N-H: C[Si](C)(C)[N]C(=O)c1ncc(Cl)o1 + hydrogen atom, [H] | 4.966
C-H: C[Si](C)(C)NC(=O)c1n[c]c(Cl)o1 + hydrogen atom, [H] | 5.227
N-Si: C[Si](C)C + [NH]C(=O)c1ncc(Cl)o1 | 5.355